A distorted molecule, calculated positions (Å) and forces (eV/Å, ±0.009). Atoms in the order of the SMILES, hydrogens last

O=C(C[SiH3])OC(=O)CC(F)(F)F

Energy above the relaxed shape: 0.152 eV

atom	x (Å)	y (Å)	z (Å)	Fx (eV/Å)	Fy (eV/Å)	Fz (eV/Å)
O1	-0.160	-0.796	-1.527	0.000	0.038	0.042
C2	0.244	-0.697	-0.402	-0.019	-0.003	-0.046
C3	0.516	-1.803	0.549	-0.006	-0.007	-0.022
Si4	2.344	-2.289	0.574	-0.010	0.008	0.003
O5	0.598	0.513	0.152	0.007	-0.016	0.009
C6	0.266	1.691	-0.502	0.028	0.069	0.057
O7	1.094	2.532	-0.641	-0.006	-0.020	-0.006
C8	-1.183	1.857	-0.896	0.830	2.312	2.595
C9	-2.146	1.649	0.247	0.063	0.056	0.080
F10	-2.189	0.375	0.658	-0.010	0.013	-0.023
F11	-3.381	1.988	-0.125	-0.006	-0.009	-0.005
F12	-1.821	2.395	1.307	-0.019	-0.008	0.003
H13	-0.069	-2.667	0.239	0.009	0.009	0.002
H14	0.229	-1.504	1.555	0.000	0.002	0.020
H15	3.148	-1.180	1.110	0.001	0.000	0.000
H16	2.775	-2.613	-0.796	0.001	-0.002	-0.003
H17	2.474	-3.474	1.438	0.008	-0.007	0.006
H18	-1.304	2.873	-1.257	0.011	0.023	0.046
H19	-1.413	1.207	-1.621	-0.881	-2.460	-2.758